**Computed bond lengths and angles (gas phase, atoms numbered as in the SMILES, hydrogens last)**

C=CN(C#C/C=N\O)N(C(N)=O)[C@]1([C@H](N)C(F)(F)F)C[C@H](Cl)SN1

bond	length (Å)
C1=C2	1.330
C2-N3	1.413
N3-C4	1.339
C4#C5	1.209
C5-C6	1.416
C6=N7	1.284
N7-O8	1.397
N3-N9	1.380
N9-C10	1.382
C10-N11	1.361
C10=O12	1.220
N9-C13	1.492
C13-C14	1.551
C14-N15	1.453
C14-C16	1.525
C16-F17	1.345
C16-F18	1.330
C16-F19	1.341
C13-C20	1.555
C20-C21	1.520
C21-Cl22	1.773
C21-S23	1.809
S23-N24	1.709
N24-C13	1.457

angle	value (degrees)
C1-C2-N3	123.9
C2-N3-C4	120.2
C2-N3-N9	118.8
C4-N3-N9	118.9
N3-C4-C5	174.4
C4-C5-C6	177.8
C5-C6-N7	125.4
C6-N7-O8	110.8
N3-N9-C10	118.8
N3-N9-C13	120.8
C10-N9-C13	120.2
N9-C10-N11	115.7
N9-C10-O12	120.8
N11-C10-O12	123.5

CC[C@]1(N)CC[C@@H](OC(F)(F)F)NC1

bond	length (Å)
C1-C2	1.522
C2-C3	1.533
C3-N4	1.461
C3-C5	1.528
C5-C6	1.524
C6-C7	1.514
C7-O8	1.490
O8-C9	1.327
C9-F10	1.348
C9-F11	1.342
C9-F12	1.323
C7-N13	1.415
N13-C14	1.461
C14-C3	1.535

angle	value (degrees)
C1-C2-C3	114.8
C2-C3-N4	107.9
C2-C3-C5	113.0
C2-C3-C14	109.4
N4-C3-C5	107.6
N4-C3-C14	111.6
C5-C3-C14	107.5
C3-C5-C6	111.7
C5-C6-C7	111.1
C6-C7-O8	105.0
C6-C7-N13	111.2
O8-C7-N13	112.6
C7-O8-C9	115.1
O8-C9-F10	113.0

CC(C)c1cc(C#N)cc([N+](=O)[O-])c1

bond	length (Å)
C1-C2	1.528
C2-C3	1.527
C2-C4	1.510
C4:C5	1.391
C5:C6	1.398
C6-C7	1.435
C7#N8	1.158
C6:C9	1.392
C9:C10	1.384
C10-N11	1.472
N11=O12	1.221
N11-O13	1.221
C10:C14	1.383
C14:C4	1.396

angle	value (degrees)
C1-C2-C3	110.9
C1-C2-C4	111.1
C3-C2-C4	111.1
C2-C4-C5	120.9
C2-C4-C14	120.7
C5-C4-C14	118.4
C4-C5-C6	121.0
C5-C6-C7	119.5
C5-C6-C9	120.8
C7-C6-C9	119.8
C6-C7-N8	179.5
C6-C9-C10	117.3
C9-C10-N11	118.4
C9-C10-C14	123.0

CS(=O)(=O)[SiH2]OCC1CC1

bond	length (Å)
C1-S2	1.773
S2=O3	1.445
S2=O4	1.450
S2-Si5	2.207
Si5-O6	1.615
O6-C7	1.440
C7-C8	1.492
C8-C9	1.502
C9-C10	1.503
C10-C8	1.503

angle	value (degrees)
C1-S2-O3	107.8
C1-S2-O4	106.9
C1-S2-Si5	106.9
O3-S2-O4	119.4
O3-S2-Si5	108.4
O4-S2-Si5	106.8
S2-Si5-O6	109.5
Si5-O6-C7	124.7
O6-C7-C8	109.9
C7-C8-C9	117.8
C7-C8-C10	119.1
C9-C8-C10	60.0
C8-C9-C10	60.0
C9-C10-C8	60.0

COC[C@H](N)S(C)(=O)=O

bond	length (Å)
C1-O2	1.412
O2-C3	1.407
C3-C4	1.512
C4-N5	1.440
C4-S6	1.821
S6-C7	1.764
S6=O8	1.439
S6=O9	1.438

angle	value (degrees)
C1-O2-C3	111.3
O2-C3-C4	109.4
C3-C4-N5	109.4
C3-C4-S6	112.3
N5-C4-S6	108.2
C4-S6-C7	107.6
C4-S6-O8	105.5
C4-S6-O9	107.4
C7-S6-O8	107.3
C7-S6-O9	109.0
O8-S6-O9	119.5

COC/C=C\c1cccc(Br)c1

bond	length (Å)
C1-O2	1.411
O2-C3	1.418
C3-C4	1.495
C4=C5	1.340
C5-C6	1.471
C6:C7	1.398
C7:C8	1.388
C8:C9	1.391
C9:C10	1.388
C10-Br11	1.891
C10:C12	1.387
C12:C6	1.399

angle	value (degrees)
C1-O2-C3	111.0
O2-C3-C4	109.4
C3-C4-C5	125.3
C4-C5-C6	126.8
C5-C6-C7	119.4
C5-C6-C12	121.7
C7-C6-C12	118.9
C6-C7-C8	120.8
C7-C8-C9	120.5
C8-C9-C10	118.4
C9-C10-Br11	119.2
C9-C10-C12	122.0
Br11-C10-C12	118.8
C10-C12-C6	119.4